Computed conformers (gas phase, atoms numbered as in the SMILES, hydrogens last, ±0.4 kJ/mol):

**CN(C)C(=O)/C=C\[C@H](O)CF**

conformer	shape	relative energy (kJ/mol)
1	C1-N2-C4-O5 4°; N2-C4-C6-C7 -148°; C6-C7-C8-O9 -76°; C7-C8-O9-H21 66°; C7-C8-C10-F11 -59°; hydrogen bond O9-H···O5 1.89 Å	0.0
2	C1-N2-C4-O5 3°; N2-C4-C6-C7 -155°; C6-C7-C8-O9 26°; C7-C8-O9-H21 -56°; C7-C8-C10-F11 -56°; hydrogen bond O9-H···O5 1.77 Å	3.7
3	C1-N2-C4-O5 -169°; N2-C4-C6-C7 -151°; C6-C7-C8-O9 -78°; C7-C8-O9-H21 66°; C7-C8-C10-F11 52°; hydrogen bond O9-H···O5 1.93 Å	4.2
4	C1-N2-C4-O5 -175°; N2-C4-C6-C7 -150°; C6-C7-C8-O9 -79°; C7-C8-O9-H21 66°; C7-C8-C10-F11 52°; hydrogen bond O9-H···O5 1.94 Å	4.3
5	C1-N2-C4-O5 -2°; N2-C4-C6-C7 151°; C6-C7-C8-O9 -150°; C7-C8-O9-H21 -169°; C7-C8-C10-F11 172°	5.4

**CN(C)C(=O)/C=C/[C@H](O)c1ccco1**

conformer	shape	relative energy (kJ/mol)
1	C1-N2-C4-O5 0°; N2-C4-C6-C7 164°; C6-C7-C8-O9 4°; C7-C8-O9-H24 -171°; C7-C8-C10-C11 10°	0.0
2	C1-N2-C4-O5 -5°; N2-C4-C6-C7 167°; C6-C7-C8-O9 3°; C7-C8-O9-H24 -172°; C7-C8-C10-C11 6°	0.1
3	C1-N2-C4-O5 -5°; N2-C4-C6-C7 168°; C6-C7-C8-O9 6°; C7-C8-O9-H24 -172°; C7-C8-C10-C11 12°	0.1
4	C1-N2-C4-O5 -160°; N2-C4-C6-C7 -165°; C6-C7-C8-O9 -2°; C7-C8-O9-H24 -78°; C7-C8-C10-C11 -117°	5.2
5	C1-N2-C4-O5 -161°; N2-C4-C6-C7 -158°; C6-C7-C8-O9 -124°; C7-C8-O9-H24 -163°; C7-C8-C10-C11 -5°	6.7

**CN(C)C(=O)/C=C\[C@H](O)c1ccco1**

conformer	shape	relative energy (kJ/mol)
1	C1-N2-C4-O5 169°; N2-C4-C6-C7 124°; C6-C7-C8-O9 72°; C7-C8-O9-H24 -53°; C7-C8-C10-C11 125°; hydrogen bond O9-H···O5 1.89 Å	0.0
2	C1-N2-C4-O5 -169°; N2-C4-C6-C7 -147°; C6-C7-C8-O9 -78°; C7-C8-O9-H24 66°; C7-C8-C10-C11 125°; hydrogen bond O9-H···O5 1.91 Å	1.1
3	C1-N2-C4-O5 -166°; N2-C4-C6-C7 -147°; C6-C7-C8-O9 -78°; C7-C8-O9-H24 67°; C7-C8-C10-C11 121°; hydrogen bond O9-H···O5 1.92 Å	1.1
4	C1-N2-C4-O5 2°; N2-C4-C6-C7 -148°; C6-C7-C8-O9 24°; C7-C8-O9-H24 -63°; C7-C8-C10-C11 40°; hydrogen bond O9-H···O5 1.85 Å	5.4